Bonds broken and formed, computed (gas phase, 298.15 K, bond dissociation enthalpies in kJ/mol, ±2 kJ/mol)

NCc1coc(C(N)=O)n1 + S -> NS + Cc1coc(C(N)=O)n1; broken N-C in NCc1coc(C(N)=O)n1 314, S-H in S 380; formed N-S in NS 279, C-H in Cc1coc(C(N)=O)n1 384; ΔH 694 - 663 = 31 kJ/mol

CS(=O)(=O)CSCF + OO -> CS(=O)(=O)O + OCSCF; broken S-C in CS(=O)(=O)CSCF 274, O-O in OO 210; formed S-O in CS(=O)(=O)O 378, C-O in OCSCF 374; ΔH 484 - 752 = -268 kJ/mol

C#CCC=CC(=O)CS(C)(=O)=O + [H][H] -> CC=CC(=O)CS(C)(=O)=O + C#C; broken C-C in C#CCC=CC(=O)CS(C)(=O)=O 447, H-H in [H][H] 435; formed C-H in CC=CC(=O)CS(C)(=O)=O 355, C-H in C#C 557; ΔH 882 - 912 = -30 kJ/mol

CC(=O)OC(CCCO)[N+](=O)[O-] + ClCl -> OCCCl + CC(=O)OC(CCl)[N+](=O)[O-]; broken C-C in CC(=O)OC(CCCO)[N+](=O)[O-] 386, Cl-Cl in ClCl 242; formed C-Cl in OCCCl 360, C-Cl in CC(=O)OC(CCl)[N+](=O)[O-] 345; ΔH 628 - 705 = -77 kJ/mol